Torsional profiles, calculated (isolated molecules, the rest relaxed at each angle, atoms numbered as in the SMILES, hydrogens last, ±0.1 kcal/mol)

O=C1C[C@@H](Oc2ccccc2)N1:

C3-C4-O5-C6 angle (degrees)	relative energy (kcal/mol)
0	4.5
15	3.2
30	2.3
45	3.1
60	3.6
75	4.1
90	4.7
105	5.3
120	4.4
135	2.7
150	1.1
165	0.1
180	0.0
195	0.6
210	1.7
225	2.6
240	2.1
255	1.2
270	0.5
285	0.5
300	1.3
315	2.6
330	4.1
345	4.9

C=Cc1cc(=O)[nH]c(=O)[nH]1:

C1-C2-C3-C4 angle (degrees)	relative energy (kcal/mol)
0	1.9
15	1.8
30	1.6
45	1.9
60	2.6
75	3.5
90	4.2
105	4.2
120	3.1
135	1.8
150	0.7
165	0.1
180	0.0
195	0.1
210	0.7
225	1.8
240	3.1
255	4.2
270	4.2
285	3.5
300	2.6
315	1.9
330	1.6
345	1.8

COC1C=CCC=C1:

C1-O2-C3-C4 angle (degrees)	relative energy (kcal/mol)
0	4.9
15	4.1
30	2.4
45	0.8
60	0.0
75	0.3
90	1.4
105	2.0
120	2.2
135	1.8
150	1.3
165	1.2
180	1.6
195	1.2
210	1.3
225	1.8
240	2.2
255	2.0
270	1.4
285	0.3
300	0.0
315	0.8
330	2.4
345	4.1